**Computed heats of reaction (isolated molecules, 298.15 K, ±2 kJ/mol)**

reaction,type,heat of reaction (kJ/mol)
CC#CC(F)(F)F + hydrogen ([H][H]) → CC=CC(F)(F)F,hydrogenation of the C#C bond to C=C,-192
CC#CC(F)(F)F + methane (C) → propyne (C#CC) + CC(F)(F)F,exchange of groups with methane,-22
CC#CC(F)(F)F + chlorine (ClCl) → FC(F)(F)C#CCCl + hydrogen chloride (Cl),chlorination of a saturated carbon,-91
CC#CC(F)(F)F + methane (C) → trifluoromethylacetylene (C#CC(F)(F)F) + ethane (CC),exchange of groups with methane,39